Conformers (calculated, gas phase, atoms numbered as in the SMILES, hydrogens last, ±0.4 kJ/mol)

**O=C(OCCc1ccccc1)[C@@H](O)Br**

conformer: shape | ΔE (kJ/mol)
1: O1-C2-O3-C4 -6°; C2-O3-C4-C5 -80°; O3-C4-C5-C6 -179°; C4-C5-C6-C7 99°; O1-C2-C12-O13 -21°; hydrogen bond O13-H···O1 2.15 Å | 0.00
2: O1-C2-O3-C4 -1°; C2-O3-C4-C5 -82°; O3-C4-C5-C6 -63°; C4-C5-C6-C7 102°; O1-C2-C12-O13 -22°; hydrogen bond O13-H···O1 2.15 Å | 1.02
3: O1-C2-O3-C4 -3°; C2-O3-C4-C5 83°; O3-C4-C5-C6 179°; C4-C5-C6-C7 87°; O1-C2-C12-O13 -21°; hydrogen bond O13-H···O1 2.15 Å | 1.63
4: O1-C2-O3-C4 -3°; C2-O3-C4-C5 177°; O3-C4-C5-C6 -64°; C4-C5-C6-C7 97°; O1-C2-C12-O13 -20°; hydrogen bond O13-H···O1 2.14 Å | 2.05

**O=C(OCCc1ccccc1)[C@@H](O)C(F)(F)F**

1: O1-C2-O3-C4 -2°; C2-O3-C4-C5 -110°; O3-C4-C5-C6 65°; C4-C5-C6-C7 71°; O1-C2-C12-O13 -13°; hydrogen bond O13-H···O1 2.06 Å | 0.00
2: O1-C2-O3-C4 -1°; C2-O3-C4-C5 83°; O3-C4-C5-C6 179°; C4-C5-C6-C7 86°; O1-C2-C12-O13 -13°; hydrogen bond O13-H···O1 2.06 Å | 0.03
3: O1-C2-O3-C4 -1°; C2-O3-C4-C5 -173°; O3-C4-C5-C6 68°; C4-C5-C6-C7 90°; O1-C2-C12-O13 -9°; hydrogen bond O13-H···O1 2.04 Å | 0.32
4: O1-C2-O3-C4 -2°; C2-O3-C4-C5 -172°; O3-C4-C5-C6 65°; C4-C5-C6-C7 81°; O1-C2-C12-O13 -11°; hydrogen bond O13-H···O1 2.05 Å | 0.36
5: O1-C2-O3-C4 1°; C2-O3-C4-C5 76°; O3-C4-C5-C6 53°; C4-C5-C6-C7 78°; O1-C2-C12-O13 -12°; hydrogen bond O13-H···O1 2.06 Å | 0.71